Conformers, computed (isolated molecules, atoms numbered as in the SMILES, hydrogens last, ±0.004 eV)

**O=C(C[N+](=O)[O-])NCB(O)O**

conformer  shape                                                                                                                                                      ΔE (eV)
1          O1-C2-C3-N4 -151°; C2-C3-N4-O5 -63°; O1-C2-N7-C8 5°; C2-N7-C8-B9 -65°; N7-C8-B9-O10 49°; hydrogen bond N7-H···O5 2.03 Å; hydrogen bond O10-H···O1 1.83 Å   0.000
2          O1-C2-C3-N4 -154°; C2-C3-N4-O5 118°; O1-C2-N7-C8 -5°; C2-N7-C8-B9 64°; N7-C8-B9-O10 133°; hydrogen bond N7-H···O6 2.03 Å; hydrogen bond O11-H···O1 1.83 Å  0.008
3          O1-C2-C3-N4 149°; C2-C3-N4-O5 65°; O1-C2-N7-C8 -5°; C2-N7-C8-B9 69°; N7-C8-B9-O10 131°; hydrogen bond N7-H···O5 2.05 Å; hydrogen bond O11-H···O1 1.86 Å    0.157
4          O1-C2-C3-N4 152°; C2-C3-N4-O5 69°; O1-C2-N7-C8 1°; C2-N7-C8-B9 175°; N7-C8-B9-O10 -2°; hydrogen bond N7-H···O5 2.11 Å                                      0.216

**O=C(C[N+](=O)[O-])NCBr**

conformer  shape                                                                                                    ΔE (eV)
1          O1-C2-C3-N4 151°; C2-C3-N4-O5 66°; O1-C2-N7-C8 7°; C2-N7-C8-Br9 87°; hydrogen bond N7-H···O5 2.06 Å      0.000
2          O1-C2-C3-N4 -144°; C2-C3-N4-O5 120°; O1-C2-N7-C8 8°; C2-N7-C8-Br9 89°; hydrogen bond N7-H···O6 2.02 Å    0.014
3          O1-C2-C3-N4 -150°; C2-C3-N4-O5 117°; O1-C2-N7-C8 -1°; C2-N7-C8-Br9 180°; hydrogen bond N7-H···O6 2.07 Å  0.147
4          O1-C2-C3-N4 94°; C2-C3-N4-O5 68°; O1-C2-N7-C8 172°; C2-N7-C8-Br9 -77°                                    0.172
5          O1-C2-C3-N4 -93°; C2-C3-N4-O5 -50°; O1-C2-N7-C8 -177°; C2-N7-C8-Br9 79°                                  0.173

**O=C(C[N+](=O)[O-])NCC1CC1**

conformer  shape                                                                                                                      ΔE (eV)
1          O1-C2-C3-N4 -146°; C2-C3-N4-O5 113°; O1-C2-N7-C8 5°; C2-N7-C8-C9 94°; N7-C8-C9-C10 -150°; hydrogen bond N7-H···O6 2.06 Å   0.000
2          O1-C2-C3-N4 -153°; C2-C3-N4-O5 111°; O1-C2-N7-C8 1°; C2-N7-C8-C9 135°; N7-C8-C9-C10 151°; hydrogen bond N7-H···O6 2.08 Å   0.009
3          O1-C2-C3-N4 155°; C2-C3-N4-O5 68°; O1-C2-N7-C8 4°; C2-N7-C8-C9 104°; N7-C8-C9-C10 80°; hydrogen bond N7-H···O5 2.08 Å      0.010
4          O1-C2-C3-N4 150°; C2-C3-N4-O5 68°; O1-C2-N7-C8 -4°; C2-N7-C8-C9 -120°; N7-C8-C9-C10 -152°; hydrogen bond N7-H···O5 2.07 Å  0.012
5          O1-C2-C3-N4 -146°; C2-C3-N4-O5 112°; O1-C2-N7-C8 3°; C2-N7-C8-C9 101°; N7-C8-C9-C10 -38°; hydrogen bond N7-H···O6 2.06 Å   0.036